Acidities, computed (gas phase, 298.15 K, from a machine-learned potential, ±0.02 eV):

CCc1cc(OC(C)=O)no1:

| ion formed | atom | deprotonation enthalpy (eV) |
| --- | --- | --- |
| [CH2-]C(=O)Oc1cc(CC)on1 | C | 15.502 |

COC(=O)CC(C)Cc1ccccc1:

| ion formed | atom | deprotonation enthalpy (eV) |
| --- | --- | --- |
| COC(=O)[CH-]C(C)Cc1ccccc1 | C | 15.917 |

COC(=O)CN=CCF:

| ion formed | atom | deprotonation enthalpy (eV) |
| --- | --- | --- |
| COC(=O)[CH-]N=CCF | C | 15.309 |